Isomers of C12H22N2, calculated (gas phase, 298.15 K, machine-learned potential, ±3 kJ/mol):

isomer,ΔH relative to the lowest isomer listed (kJ/mol)
C1CC[C@H]2CCNC23NCC[C@@H]3CC1,21.3
C1CC[C@H]2CNC[C@H]3CCC[C@@]23NC1,6.5
C(=N\C1CCCCC1)/C1CCNCC1,5.6
C1CC[C@H]2C[C@H]3NCC[C@H]3N[C@H]2CC1,3.9
C1CC[C@H]2C[C@H]3CCN[C@@H]3C[C@@H]2NC1,2.8
C1CN[C@H]2CCN[C@H]3CCC[C@H]3[C@@H]2C1,0.0